Acidities, calculated (gas phase, 298.15 K, ±0.02 eV)

C=CC=C(CC(=O)O)C(=O)c1ccncc1:

ion formed: atom, deprotonation enthalpy (eV)
C=CC=C(CC(=O)[O-])C(=O)c1ccncc1: O, 14.411
C=CC=C([CH-]C(=O)O)C(=O)c1ccncc1: C, 14.733

C#CCSCC(C)C:

[C-]#CCSCC(C)C: C, 16.095

C(Cc1nnn[nH]1)CC1CN1:

C(Cc1nnn[n-]1)CC1CN1: N, 14.400